A relaxed molecule: calculated positions (Å); atoms in the order of the SMILES, hydrogens last

atom x y z
N1 -0.371 3.202 -0.012
C2 -0.538 2.123 -0.393
C3 -0.787 0.732 -0.780
C4 -1.736 0.053 0.236
B5 -1.167 -0.049 1.724
O6 -1.150 -1.231 2.399
O7 -0.701 1.015 2.422
C8 0.513 0.004 -0.893
C9 1.792 0.298 -0.556
C10 2.562 -0.868 -0.879
C11 1.687 -1.770 -1.380
O12 0.424 -1.256 -1.397
H13 -1.267 0.753 -1.761
H14 -1.962 -0.937 -0.163
H15 -2.679 0.607 0.247
H16 -1.457 -1.969 1.875
H17 -0.710 1.849 1.949
H18 2.139 1.224 -0.131
H19 3.619 -1.009 -0.750
H20 1.790 -2.770 -1.757

Bonds of each atom but hydrogen, with their lengths:
N1: C2 1.156
C2: N1 1.156, C3 1.465
C3: C2 1.465, C4 1.547, C8 1.494, H13 1.092
C4: C3 1.547, B5 1.596, H14 1.091, H15 1.094
B5: C4 1.596, O6 1.361, O7 1.355
O6: B5 1.361, H16 0.956
O7: B5 1.355, H17 0.959
C8: C3 1.494, C9 1.355, O12 1.360
C9: C8 1.355, C10 1.434, H18 1.076
C10: C9 1.434, C11 1.353, H19 1.074
C11: C10 1.353, O12 1.364, H20 1.074
O12: C8 1.360, C11 1.364

Triple bond: N1#C2
Aromatic bonds: C8:C9, C8:O12, C9:C10, C10:C11, C11:O12

C3 [C@H]: H13, C4, C8 anticlockwise seen from C2

SMILES: N#C[C@H](CB(O)O)c1ccco1